**Tautomers (calculated, gas phase, 298.15 K, ±0.4 kcal/mol)**

tautomer A         tautomer B         ΔH (A to B) (kcal/mol)  ΔG (A to B) (kcal/mol)
CC(=O)Sc1nnn[nH]1  CC(=O)Sc1nn[nH]n1  2.5                     2.0
CC(=O)Sc1nnn[nH]1  C=C(O)Sc1nn[nH]n1  18.3                    19.1
CC(=O)Sc1nnn[nH]1  C=C(O)Sc1nnn[nH]1  18.2                    19.0